Calculated geometry (isolated molecules, Å, at the energy minimum)

22
C8H10N2O2
N 1.683 -0.598 2.968
H -1.546 2.164 -1.376
H -1.094 2.880 0.950
H -0.033 1.306 2.546
C -1.095 1.478 -0.672
C -0.837 1.879 0.635
O 1.098 -0.885 -3.261
C -0.248 0.999 1.533
C 0.089 -0.297 1.137
C 0.700 -1.265 2.118
H -0.086 -1.652 2.770
H 2.024 -1.235 3.675
N 0.246 -0.012 -3.301
H -1.775 0.353 -2.972
C -0.763 0.190 -1.077
H 0.103 -1.685 -0.499
O 0.334 1.040 -3.913
H 2.481 -0.312 2.416
C -1.002 -0.239 -2.494
H 1.100 -2.119 1.561
H -1.210 -1.301 -2.571
C -0.169 -0.689 -0.172
SMILES: NCc1cccc(C[N+](=O)[O-])c1